Calculated geometry (gas phase, Å, at the energy minimum)

24
C11H10FNO
C 0.299 -1.433 1.620
F -2.736 2.178 -2.601
C -1.692 1.541 -2.049
H 0.897 -2.518 -0.071
H -0.644 3.363 -1.672
N 2.837 -0.247 -0.364
H -2.061 0.024 3.242
C -0.511 -1.176 2.475
O 3.129 0.844 -1.193
C -1.488 -0.861 3.512
H 4.089 0.848 -1.176
C 1.583 -0.501 -0.279
C -0.642 -0.484 -1.373
H -2.582 -0.382 -2.318
H -0.671 -1.559 -1.278
H 2.212 -2.065 0.995
C 0.461 1.625 -1.026
C -1.725 0.163 -1.954
C 1.274 -1.716 0.567
C 0.468 0.231 -0.917
H -0.993 -0.668 4.462
C -0.622 2.287 -1.587
H -2.184 -1.686 3.652
H 1.302 2.194 -0.667

Structure: CC#CC/C(=N/O)c1ccc(F)cc1

26
C11H12N2O
H 0.467 -1.157 1.513
C 0.701 -0.461 -0.512
C 0.071 -1.183 0.508
C -1.022 -1.240 -2.028
C 0.124 -0.501 -1.786
H 3.631 0.367 -2.621
C 1.894 0.345 -0.192
C 0.903 1.707 1.631
C -1.063 -1.940 0.267
H -1.457 -1.244 -3.019
H 2.200 0.084 1.912
C -1.217 3.153 2.354
C 2.050 0.905 1.206
H -2.118 2.771 1.876
C -1.626 -1.981 -1.010
C -0.055 2.361 1.962
H 0.570 0.057 -2.592
H 2.959 1.503 1.217
H -1.364 3.118 3.431
H -2.943 -2.959 -2.204
H -1.092 4.193 2.061
H -2.968 -3.451 -0.613
H -1.526 -2.491 1.075
N -2.803 -2.687 -1.246
N 2.885 0.643 -0.951
O 2.799 0.086 -2.237

Structure: CC#CC/C(=N/O)c1ccc(N)cc1